Calculated deprotonation enthalpy by substituent (isolated molecules, 298.15 K, from a machine-learned potential, ±2 kJ/mol):

substituent: molecule; product; deprotonation enthalpy (kJ/mol)
trifluoromethyl: CCC(O)(CC(F)(F)F)OC; CCC([O-])(CC(F)(F)F)OC; 1482
4-chlorophenyl: CCC(O)(Cc1ccc(Cl)cc1)OC; CCC([O-])(Cc1ccc(Cl)cc1)OC; 1486
dimethylphosphino: CCC(O)(CP(C)C)OC; CCC([O-])(CP(C)C)OC; 1502
4-aminophenyl: CCC(O)(Cc1ccc(N)cc1)OC; CCC([O-])(Cc1ccc(N)cc1)OC; 1509
cyclopropyl: CCC(O)(CC1CC1)OC; CCC([O-])(CC1CC1)OC; 1522